## Calculated torsional profiles (gas phase, the rest relaxed at each angle, atoms numbered as in the SMILES, hydrogens last, machine-learned potential, ±0.004 eV)

### C1=C[C@@H]([C@@H]2CO2)C1

| C2-C3-C4-C5 angle (degrees) | torsional energy (eV) |
| --- | --- |
| 0 | 0.031 |
| 30 | 0.014 |
| 60 | 0.111 |
| 90 | 0.190 |
| 120 | 0.059 |
| 150 | 0.034 |
| 180 | 0.139 |
| 210 | 0.112 |
| 240 | 0.013 |
| 270 | 0.017 |
| 300 | 0.116 |
| 330 | 0.129 |

### C=C(C)c1cc(=O)c2ccccc2o1

| C1-C2-C4-C5 angle (degrees) | torsional energy (eV) |
| --- | --- |
| 0 | 0.104 |
| 30 | 0.079 |
| 60 | 0.119 |
| 90 | 0.207 |
| 120 | 0.181 |
| 150 | 0.054 |
| 180 | 0.000 |
| 210 | 0.054 |
| 240 | 0.181 |
| 270 | 0.207 |
| 300 | 0.119 |
| 330 | 0.079 |

### CC(C)C1=NCCO1

| C1-C2-C4-N5 angle (degrees) | torsional energy (eV) |
| --- | --- |
| 0 | 0.003 |
| 30 | 0.013 |
| 60 | 0.044 |
| 90 | 0.018 |
| 120 | 0.001 |
| 150 | 0.040 |
| 180 | 0.085 |
| 210 | 0.040 |
| 240 | 0.001 |
| 270 | 0.018 |
| 300 | 0.044 |
| 330 | 0.013 |

### CS[C@@H]1C=C1CF

| C1-S2-C3-C4 angle (degrees) | torsional energy (eV) |
| --- | --- |
| 0 | 0.056 |
| 30 | 0.048 |
| 60 | 0.065 |
| 90 | 0.071 |
| 120 | 0.039 |
| 150 | 0.000 |
| 180 | 0.020 |
| 210 | 0.057 |
| 240 | 0.048 |
| 270 | 0.027 |
| 300 | 0.031 |
| 330 | 0.045 |

### CC(=O)O[C@@H]1COC1=O

| C2-O4-C5-C6 angle (degrees) | torsional energy (eV) |
| --- | --- |
| 0 | 0.266 |
| 30 | 0.141 |
| 60 | 0.024 |
| 90 | 0.156 |
| 120 | 0.348 |
| 150 | 0.202 |
| 180 | 0.060 |
| 210 | 0.037 |
| 240 | 0.029 |
| 270 | 0.007 |
| 300 | 0.018 |
| 330 | 0.150 |